**Bond lengths and angles, calculated (gas phase, atoms numbered as in the SMILES, hydrogens last)**

OC[C@@H]1CC[C@@H]([C@](O)(NO)OC(F)(F)F)N[C@@H]1Cl:

bond      length (Å)
O1-C2     1.421
C2-C3     1.512
C3-C4     1.523
C4-C5     1.524
C5-C6     1.523
C6-C7     1.527
C7-O8     1.377
C7-N9     1.448
N9-O10    1.431
C7-O11    1.445
O11-C12   1.336
C12-F13   1.336
C12-F14   1.322
C12-F15   1.344
C6-N16    1.461
N16-C17   1.419
C17-Cl18  1.857
C17-C3    1.521

angle      value (degrees)
O1-C2-C3   107.7
C2-C3-C4   112.3
C2-C3-C17  112.7
C4-C3-C17  110.6
C3-C4-C5   110.4
C4-C5-C6   110.4
C5-C6-C7   113.3
C5-C6-N16  110.1
C7-C6-N16  106.7
C6-C7-O8   108.2
C6-C7-N9   109.8
C6-C7-O11  103.4
O8-C7-N9   113.4
O8-C7-O11  110.7

C=CCN(C)C1CCCC1:

bond    length (Å)
C1=C2   1.332
C2-C3   1.496
C3-N4   1.461
N4-C5   1.455
N4-C6   1.460
C6-C7   1.530
C7-C8   1.524
C8-C9   1.529
C9-C10  1.543
C10-C6  1.546

angle      value (degrees)
C1-C2-C3   124.1
C2-C3-N4   112.1
C3-N4-C5   109.5
C3-N4-C6   110.4
C5-N4-C6   110.9
N4-C6-C7   113.5
N4-C6-C10  112.6
C7-C6-C10  104.4
C6-C7-C8   103.1
C7-C8-C9   102.8
C8-C9-C10  104.8
C9-C10-C6  106.4